Conformers, computed (isolated molecules, atoms numbered as in the SMILES, hydrogens last, ±0.004 eV)

CSc1cccc(/C=C/CS(C)(=O)=O)c1:

conformer	shape	relative energy (eV)
1	C1-S2-C3-C4 180°; C6-C7-C8-C9 178°; C8-C9-C10-S11 -116°; C9-C10-S11-C12 65°	0.000
2	C1-S2-C3-C4 -2°; C6-C7-C8-C9 -8°; C8-C9-C10-S11 -115°; C9-C10-S11-C12 64°	0.008
3	C1-S2-C3-C4 0°; C6-C7-C8-C9 -2°; C8-C9-C10-S11 116°; C9-C10-S11-C12 -64°	0.009
4	C1-S2-C3-C4 -115°; C6-C7-C8-C9 13°; C8-C9-C10-S11 116°; C9-C10-S11-C12 -66°	0.060

CSc1cccc(/C=C\CS(C)(=O)=O)c1:

conformer	shape	relative energy (eV)
1	C1-S2-C3-C4 176°; C6-C7-C8-C9 -137°; C8-C9-C10-S11 -108°; C9-C10-S11-C12 -59°	0.000
2	C1-S2-C3-C4 -169°; C6-C7-C8-C9 -130°; C8-C9-C10-S11 -115°; C9-C10-S11-C12 -174°	0.005

C#C[C@H](C=C)N/C=C/CC(=O)O:

conformer	shape	relative energy (eV)
1	C2-C3-C4-C5 -3°; C2-C3-N6-C7 -63°; C3-N6-C7-C8 -12°; C7-C8-C9-C10 -127°; C8-C9-C10-O11 -15°	0.000
2	C2-C3-C4-C5 -1°; C2-C3-N6-C7 -65°; C3-N6-C7-C8 143°; C7-C8-C9-C10 129°; C8-C9-C10-O11 12°	0.020
3	C2-C3-C4-C5 0°; C2-C3-N6-C7 -65°; C3-N6-C7-C8 143°; C7-C8-C9-C10 -123°; C8-C9-C10-O11 -12°	0.025
4	C2-C3-C4-C5 -139°; C2-C3-N6-C7 -64°; C3-N6-C7-C8 -12°; C7-C8-C9-C10 -129°; C8-C9-C10-O11 -16°	0.041
5	C2-C3-C4-C5 -140°; C2-C3-N6-C7 -64°; C3-N6-C7-C8 -14°; C7-C8-C9-C10 -116°; C8-C9-C10-O11 114°	0.041